Calculated enthalpies of isomers (gas phase, 298.15 K):

C19H25ClN2O2 (±0.015 eV):

isomer: ΔH relative to the lowest isomer listed (eV)
Cc1cc(C(=O)[C@]23CCN[C@@H]2[C@H](C#N)C[C@@H](C(C)(C)C)C3)c(Cl)o1: 0.160
Cc1cc(C(=O)[C@]23CCN[C@H]2[C@@H](C#N)C[C@@H](C(C)(C)C)C3)c(Cl)o1: 0.000
Cc1cc(C(=O)[C@]23CCN[C@H]2[C@H](C#N)C[C@@H](C(C)(C)C)C3)c(Cl)o1: 0.014
Cc1cc(C(=O)[C@]23CCN[C@H]2[C@@H](C#N)C[C@H](C(C)(C)C)C3)c(Cl)o1: 0.005

C6H12O (±0.007 eV):

C/C=C(/O)CCC: 0.044
C/C=C(\O)CCC: 0.000

C2H6N2S (±0.007 eV):

C/N=N\CS: 0.411
C/N=N/CS: 0.000

C17H26N2O5 (±0.015 eV):

C#CCN(C)[C@]1(C(C)(C)CC(=O)OC(N)=O)CCC[C@@H]1C(=O)OC: 0.156
C#CCN(C)[C@]1(C(C)(C)CC(=O)OC(N)=O)CCC[C@H]1C(=O)OC: 0.000

C12H14O3 (±0.03 eV):

COC/C=C/c1cccc(OC(C)=O)c1: 0.903
O=C(O)C/C=C/c1cccc(CCO)c1: 0.000

C6H4F6O4 (±0.011 eV):

O=C(/C=C/[C@H](O)OC(F)(F)F)OC(F)(F)F: 0.000
O=C(/C=C\[C@H](O)OC(F)(F)F)OC(F)(F)F: 0.113

C14H25N2O4P (±0.013 eV):

CP(C)[C@H](C[C@@H]1CC[C@H](/C=N/O)CC1)C(=O)OC/C=N\O: 0.306
CP(C)[C@H](C[C@@H]1CC[C@@H](/C=N\O)CC1)C(=O)OC/C=N/O: 0.000
CP(C)[C@H](C[C@@H]1CC[C@H](/C=N\O)CC1)C(=O)OC/C=N\O: 0.144

C10H12N8O (±0.013 eV):

CCc1nnc(/C=N/O)c(/C=N\c2ncn[nH]2)c1N: 0.348
CCc1nnc(/C=N\O)c(/C=N\c2ncn[nH]2)c1N: 0.504
CCc1nnc(/C=N\O)c(/C=N/c2ncn[nH]2)c1N: 0.078
CCc1nnc(/C=N/O)c(/C=N/c2ncn[nH]2)c1N: 0.000